## Acidities, computed (isolated molecules, 298.15 K, ±2 kJ/mol)

### C#CCC(F)(F)F

ion formed: atom; deprotonation enthalpy (kJ/mol)
[C-]#CCC(F)(F)F: C; 1552.6

### COC(=O)CCC(C)C(C)=O

[CH2-]C(=O)C(C)CCC(=O)OC: C; 1519.7
COC(=O)[CH-]CC(C)C(C)=O: C; 1523.4
COC(=O)CC[C-](C)C(C)=O: C; 1525.2

### CS(=O)(=O)c1ccc2cc(C3CC3)oc2c1

[CH2-]S(=O)(=O)c1ccc2cc(C3CC3)oc2c1: C; 1524.4

### CC(CBr)c1ccnc(OC(=O)C2CCCN2)c1

CC(CBr)c1ccnc(OC(=O)[C-]2CCCN2)c1: C; 1503.9

### C#Cc1cc(C=O)[nH]n1

C#Cc1cc(C=O)[n-]n1: N; 1389.2
[C-]#Cc1cc(C=O)[nH]n1: C; 1534.4

### CC#CC(CBr)C(=O)O

CC#CC(CBr)C(=O)[O-]: O; 1396.8

### CS(=O)(=O)C1CSCS1

CS(=O)(=O)[C-]1CSCS1: C; 1450.6
[CH2-]S(=O)(=O)C1CSCS1: C; 1500.1

### CN(CCCl)C(=O)C[Si](C)(C)C

CN(CCCl)C(=O)[CH-][Si](C)(C)C: C; 1501.1

### C=C(C)C(=N)CCN

C=C(C)C(=N)CC[NH-]: N; 1611.6

### Nc1cc(NO)ns1

[NH-]c1cc(NO)ns1: N; 1448.8
Nc1cc([N-]O)ns1: N; 1472.1
Nc1cc(N[O-])ns1: O; 1509.3

### CSCCC(CCO)C(C)C

CSCCC(CC[O-])C(C)C: O; 1548.0